Computed reaction enthalpies from bond strengths (isolated molecules, 298.15 K, bond dissociation enthalpies in kJ/mol, ±2 kJ/mol)

Cn1nccn1 + OO (hydrogen peroxide) -> O (water) + OCn1nccn1: ΔH -268.6 kJ/mol
  broken: H-C in Cn1nccn1 395.8, O-O in OO (hydrogen peroxide) 209.5
  formed: H-O in O (water) 496.4, C-O in OCn1nccn1 377.5

Cn1ncnc1C=O + F (hydrogen fluoride) -> Cn1ncnc1F + C=O (formaldehyde): ΔH 92.5 kJ/mol
  broken: C-C in Cn1ncnc1C=O 434.7, F-H in F (hydrogen fluoride) 570.3
  formed: C-F in Cn1ncnc1F 544.0, C-H in C=O (formaldehyde) 368.5